Isomers, calculated (isolated molecules, 298.15 K, ±0.2 kcal/mol)

C13H17N7S:

isomer	ΔH relative to the lowest isomer listed (kcal/mol)
CN(c1ncnnc1S)C(C)(C)C/C=N/c1ccnnc1	0.0
CN(c1ncnnc1S)C(C)(C)C/C=N\c1ccnnc1	2.6

C12H14O:

isomer	ΔH relative to the lowest isomer listed (kcal/mol)
C=C[C@H]1CO[C@@H](c2ccccc2)C1	0.1
C=C[C@H]1CO[C@H](c2ccccc2)C1	0.0

C8H11F3OS:

isomer	ΔH relative to the lowest isomer listed (kcal/mol)
CS[C@H]1CCC(=O)[C@@H](C(F)(F)F)C1	0.7
CS[C@H]1CCC(=O)[C@H](C(F)(F)F)C1	0.0

C4H5F3N2O3S:

isomer	ΔH relative to the lowest isomer listed (kcal/mol)
N[C@H](OC(F)(F)F)[C@]1([N+](=O)[O-])CS1	1.2
N[C@H](OC(F)(F)F)[C@@]1([N+](=O)[O-])CS1	0.0

C5H7N3O:

isomer	ΔH relative to the lowest isomer listed (kcal/mol)
Cc1[nH]ncc1/C=N\O	0.6
Cc1[nH]ncc1/C=N/O	0.0

C6H11BO3:

isomer	ΔH relative to the lowest isomer listed (kcal/mol)
OB(O)CO/C=C\C1CC1	0.4
OB(O)CO/C=C/C1CC1	0.0

C18H32:

isomer	ΔH relative to the lowest isomer listed (kcal/mol)
C1CCCC(CC[C@H]2CC[C@@H]3CC[C@H]3C2)CCC1	4.1
C1CCCC(CC[C@H]2CC[C@@H]3CC[C@@H]3C2)CCC1	0.0
C1CCCC(CC[C@H]2CC[C@H]3CC[C@@H]3C2)CCC1	6.2
C1CCCC(CC[C@H]2CC[C@H]3CC[C@H]3C2)CCC1	2.8

C11H11BrO:

isomer	ΔH relative to the lowest isomer listed (kcal/mol)
Cc1ccc(/C=C\[C@H](Br)C=O)cc1	1.1
Cc1ccc(/C=C/[C@H](Br)C=O)cc1	0.0